Electron affinities of radicals (computed, gas phase, 298.15 K, machine-learned potential, ±0.6 kcal/mol):

radical	anion	electron affinity (kcal/mol)
CC(=O)Nc1cccc(C(=O)[CH]O)c1	CC(=O)Nc1cccc(C(=O)[CH-]O)c1	43.8
[CH2]C(=O)Nc1cccc(C(=O)CO)c1	[CH2-]C(=O)Nc1cccc(C(=O)CO)c1	52.8
CC(=O)Nc1cccc(C(=O)C[O])c1	CC(=O)Nc1cccc(C(=O)C[O-])c1	62.2
CC(=O)[N]c1cccc(C(=O)CO)c1	CC(=O)[N-]c1cccc(C(=O)CO)c1	72.7